# Bond dissociation enthalpy by substituent, computed (isolated molecules, 298.15 K, from a machine-learned potential, ±0.03 eV)

| substituent | molecule | product | bond dissociation enthalpy (eV) |
| --- | --- | --- | --- |
| acetyl | CC(=O)C(c1ccccc1)c1ccc(C)cc1 | CC(=O)C(c1[c]cccc1)c1ccc(C)cc1 + [H] | 4.868 |
| carbamoyl | Cc1ccc(C(C(N)=O)c2ccccc2)cc1 | Cc1ccc(C(C(N)=O)c2[c]cccc2)cc1 + [H] | 4.894 |
| formyl | Cc1ccc(C(C=O)c2ccccc2)cc1 | Cc1ccc(C(C=O)c2[c]cccc2)cc1 + [H] | 4.888 |
| propargyl | C#CCC(c1ccccc1)c1ccc(C)cc1 | C#CCC(c1[c]cccc1)c1ccc(C)cc1 + [H] | 4.839 |
| H | Cc1ccc(Cc2ccccc2)cc1 | Cc1ccc(Cc2[c]cccc2)cc1 + [H] | 4.880 |
| ethyl | CCC(c1ccccc1)c1ccc(C)cc1 | CCC(c1[c]cccc1)c1ccc(C)cc1 + [H] | 4.841 |